Calculated positions (Å) and forces (eV/Å, ±0.009), distorted molecules. Atoms in the order of the SMILES, hydrogens last

CSC/N=C\CC(=O)O:

Energy above the relaxed shape: 5.84 eV

atom x y z Fx Fy Fz
C1 -1.02 2.25 2.10 4.24 -3.00 -4.18
S2 -1.04 0.38 1.88 -1.16 0.62 -0.16
C3 -1.70 0.23 0.14 5.60 11.10 2.45
N4 -0.67 1.07 -0.69 3.08 -5.06 -0.76
C5 0.43 0.29 -1.06 -4.75 1.90 -0.78
C6 0.59 -1.23 -0.83 1.37 4.50 5.14
C7 1.94 -1.57 -1.33 -17.65 -15.55 15.45
O8 2.56 -1.15 -2.00 18.63 15.54 -18.88
O9 2.08 -2.93 -1.17 -3.23 -1.20 3.57
H10 -0.71 2.43 3.03 0.80 0.38 4.12
H11 -1.88 2.75 1.88 -2.39 1.20 -1.01
H12 -0.06 2.51 1.50 -2.25 0.19 0.56
H13 -1.97 -0.63 -0.02 -1.76 -9.63 -2.15
H14 -2.53 0.83 0.04 -2.02 1.27 0.24
H15 1.12 0.76 -1.79 -0.32 -0.24 1.10
H16 0.76 -1.13 0.42 -0.72 -0.93 -2.83
H17 -0.21 -1.92 -1.01 -0.27 -0.27 -0.33
H18 2.83 -3.21 -1.58 2.82 -0.83 -1.56

c1ccc([C@@H]2CN=NN2)cc1:

Energy above the relaxed shape: 0.28 eV

atom x y z Fx Fy Fz
C1 1.65 0.90 -2.15 -0.15 -0.11 0.26
C2 0.39 0.45 -2.55 0.00 -0.01 0.00
C3 -0.47 -0.10 -1.61 0.25 0.09 0.16
C4 -0.10 -0.19 -0.27 1.13 0.23 1.18
C5 -1.08 -0.75 0.74 -0.17 -0.04 -0.08
C6 -1.66 0.30 1.70 0.01 -0.03 0.01
N7 -0.85 0.15 2.93 -0.01 0.03 -0.01
N8 -0.21 -0.91 2.89 0.01 -0.01 0.00
N9 -0.47 -1.63 1.74 0.00 -0.01 -0.01
C10 1.18 0.25 0.20 -1.85 0.50 -6.64
C11 2.03 0.81 -0.82 -0.35 -0.47 1.61
H12 2.32 1.33 -2.88 0.02 0.00 0.04
H13 0.09 0.52 -3.58 -0.01 0.00 -0.02
H14 -1.45 -0.46 -1.91 0.01 0.00 0.05
H15 -1.88 -1.27 0.22 -0.03 -0.02 0.03
H16 -1.58 1.32 1.34 0.00 0.01 0.00
H17 -2.69 0.09 1.96 -0.01 0.00 0.00
H18 0.34 -2.17 1.46 0.00 0.00 0.00
H19 1.46 0.19 1.16 1.05 -0.23 3.55
H20 3.00 1.15 -0.51 0.08 0.06 -0.13

COc1ccc(C(=N)CCl)cc1:

Energy above the relaxed shape: 3.14 eV

atom x y z Fx Fy Fz
C1 -0.90 -2.76 2.66 -2.83 -2.72 -1.61
O2 -0.94 -2.81 1.22 -0.62 -1.48 0.44
C3 -0.62 -1.74 0.54 3.27 4.59 4.01
C4 -0.41 -1.75 -0.77 -0.99 0.82 -3.32
C5 -0.16 -0.62 -1.60 0.71 0.84 2.12
C6 0.11 0.51 -0.82 1.36 2.85 -2.67
C7 0.53 1.77 -1.69 -0.24 -1.53 5.49
N8 0.62 1.58 -2.90 1.26 5.14 -4.29
C9 0.97 2.98 -0.81 0.90 0.61 -0.25
Cl10 1.40 4.40 -1.84 -0.09 -0.33 0.17
C11 0.22 0.59 0.58 0.90 2.91 0.28
C12 -0.08 -0.51 1.28 -2.23 -3.08 0.74
H13 -1.23 -3.92 2.87 0.85 3.25 0.21
H14 0.07 -2.51 2.96 1.60 0.03 0.80
H15 -1.62 -1.98 2.96 0.13 -0.73 0.39
H16 -0.76 -2.60 -1.24 -0.36 -2.26 -1.20
H17 -0.04 -0.48 -2.73 -0.47 -0.81 1.86
H18 0.94 2.71 -3.30 -0.88 -4.05 0.91
H19 0.21 3.38 -0.11 0.04 -0.53 -0.43
H20 1.91 2.79 -0.19 -1.29 -0.15 -1.01
H21 0.59 1.62 1.20 -1.13 -3.04 -2.00
H22 -0.10 -0.43 2.38 0.11 -0.34 -0.65

C=C[C@@H](CCO)O/C=C\c1ccco1:

Energy above the relaxed shape: 4.33 eV

atom x y z Fx Fy Fz
C1 -1.30 -2.66 0.54 1.10 2.18 -1.21
C2 -1.93 -1.61 1.14 -0.73 -2.90 0.31
C3 -1.63 -0.15 0.98 5.53 -2.72 1.80
C4 -0.94 0.40 2.29 -5.31 -3.45 1.12
C5 -0.91 1.78 2.16 8.38 8.12 1.78
O6 -2.03 2.54 2.03 -2.54 -5.07 1.05
O7 -0.44 0.00 0.09 -4.01 0.02 -3.06
C8 -0.95 -0.01 -1.28 5.10 -0.33 -0.08
C9 -0.05 -0.11 -2.33 -2.28 1.42 0.73
C10 1.41 -0.08 -2.10 -2.17 -0.55 -1.18
C11 2.31 -0.06 -1.11 0.54 -0.29 2.15
C12 3.69 -0.11 -1.62 -8.89 0.84 -4.36
C13 3.35 -0.09 -2.94 2.59 -0.79 -2.08
O14 2.02 -0.16 -3.29 2.92 0.82 0.27
H15 -1.47 -3.72 0.65 -0.57 0.10 0.50
H16 -0.52 -2.43 -0.23 -0.70 -0.23 0.91
H17 -2.75 -1.95 1.83 0.74 0.97 -0.52
H18 -2.50 0.36 0.76 -1.38 1.67 -0.91
H19 -1.71 0.25 3.09 0.24 -0.25 -0.35
H20 -0.11 -0.11 2.73 0.73 -0.01 -0.89
H21 0.01 2.13 1.44 -2.55 -0.85 0.73
H22 -0.20 2.29 3.23 -2.01 -1.62 -2.18
H23 -1.92 3.37 1.76 1.21 3.91 -1.36
H24 -1.96 0.08 -1.50 -1.96 0.12 0.33
H25 -0.50 0.10 -3.44 1.48 -0.82 2.90
H26 2.00 -0.10 -0.11 -0.07 0.12 0.89
H27 4.55 -0.24 -1.20 5.00 -0.43 2.53
H28 4.03 -0.12 -3.80 -0.42 0.00 0.20